**Computed bond strengths of O=C(O)C1CC(=O)N(F)C1 (gas phase, 298.15 K, machine-learned potential, ±0.5 kcal/mol)**

| bond | radicals formed | bond dissociation enthalpy (kcal/mol) |
| --- | --- | --- |
| F-N | O=C1CC(C(=O)O)C[N]1 + [F] (fluorine atom) | 69.8 |
| C-C | O=[C]O + O=C1C[CH]CN1F | 90.1 |
| C-H | O=C(O)[C]1CC(=O)N(F)C1 + [H] (hydrogen atom) | 91.9 |
| C-H | O=C(O)C1[CH]N(F)C(=O)C1 + [H] (hydrogen atom) | 95.7 |
| C-H | O=C(O)C1[CH]C(=O)N(F)C1 + [H] (hydrogen atom) | 95.8 |
| C-O | O=[C]C1CC(=O)N(F)C1 + [OH] (hydroxyl radical) | 110.2 |
| O-H | [O]C(=O)C1CC(=O)N(F)C1 + [H] (hydrogen atom) | 110.9 |